Reaction enthalpies from bond strengths (calculated, gas phase, 298.15 K, bond dissociation enthalpies in kJ/mol, machine-learned potential, ±2 kJ/mol):

CC(=O)NCCC(C)O + CCl → CNCCC(C)O + CC(=O)Cl
Broken: N-C in CC(=O)NCCC(C)O 412.7, C-Cl in CCl 349.7
Formed: N-C in CNCCC(C)O 345.0, C-Cl in CC(=O)Cl 352.4
ΔH = 762.4 - 697.4 = 65.0 kJ/mol

CC(=O)NCCC(C)OC(C)=O + S → CC(=O)NS + CCC(C)OC(C)=O
Broken: N-C in CC(=O)NCCC(C)OC(C)=O 415.3, S-H in S 380.5
Formed: N-S in CC(=O)NS 303.6, C-H in CCC(C)OC(C)=O 425.7
ΔH = 795.8 - 729.3 = 66.5 kJ/mol